## Geometry, computed (isolated molecules, Å, at the energy minimum)

34
C15H16N2O
H -2.1857 -3.7788 0.2454
C -0.7361 -2.2916 -0.2945
O 2.4013 -1.9118 -2.0220
C -2.5091 -0.4526 0.8174
H 0.5163 -0.6056 -0.6974
C 3.8664 -2.4285 -0.2085
H -1.3411 4.2532 2.1554
C -0.2459 2.0146 -0.7793
C -0.9650 1.4422 0.2731
H 3.8429 -2.9607 0.7397
H 0.3388 -3.0735 -1.9760
C 0.0669 3.3654 -0.7885
N 0.0361 5.5412 0.2872
H 4.1274 -1.3875 -0.0332
C -2.8225 -1.8034 0.8085
H 1.7147 -3.5157 0.5860
C -1.0428 3.6304 1.3218
H -1.8913 1.8651 2.1646
C -1.3546 2.2791 1.3216
C -1.9381 -2.7250 0.2543
H 0.2244 5.9335 -0.6200
H 4.6343 -2.8621 -0.8450
C 0.2304 -3.2719 -0.9110
H -0.5872 6.1288 0.8154
N 1.5659 -3.1910 -0.3517
C 2.5538 -2.4737 -0.9504
C -1.3016 0.0036 0.2743
C -0.4268 -0.9323 -0.2777
H -3.7611 -2.1403 1.2262
H 0.0569 1.4001 -1.6164
H -3.2137 0.2588 1.2257
C -0.3297 4.1936 0.2625
H 0.6190 3.7841 -1.6202
H -0.1432 -4.2879 -0.7875

Structure: CC(=O)NCc1cccc(-c2ccc(N)cc2)c1